**Conformers, calculated (isolated molecules, atoms numbered as in the SMILES, hydrogens last, from a machine-learned potential, ±0.004 eV)**

COc1ccc(CC(=O)C(C)=O)cc1:

{"conformer": "1", "shape": "C1-O2-C3-C4 1°; C5-C6-C7-C8 -100°; C6-C7-C8-O9 -102°; C7-C8-C10-C11 -164°", "delta_e_ev": 0.000}
{"conformer": "2", "shape": "C1-O2-C3-C4 -179°; C5-C6-C7-C8 80°; C6-C7-C8-O9 -101°; C7-C8-C10-C11 -165°", "delta_e_ev": 0.000}
{"conformer": "3", "shape": "C1-O2-C3-C4 -1°; C5-C6-C7-C8 -104°; C6-C7-C8-O9 -101°; C7-C8-C10-C11 -165°", "delta_e_ev": 0.000}
{"conformer": "4", "shape": "C1-O2-C3-C4 -180°; C5-C6-C7-C8 -93°; C6-C7-C8-O9 -100°; C7-C8-C10-C11 -165°", "delta_e_ev": 0.005}

CP(C)CC(=O)C(=O)CC(=O)O:

{"conformer": "1", "shape": "C1-P2-C4-C5 -57°; P2-C4-C5-O6 -89°; C4-C5-C7-O8 10°; C5-C7-C9-C10 60°; C7-C9-C10-O11 24°", "delta_e_ev": 0.000}
{"conformer": "2", "shape": "C1-P2-C4-C5 61°; P2-C4-C5-O6 -79°; C4-C5-C7-O8 -12°; C5-C7-C9-C10 -66°; C7-C9-C10-O11 -10°", "delta_e_ev": 0.058}
{"conformer": "3", "shape": "C1-P2-C4-C5 -48°; P2-C4-C5-O6 85°; C4-C5-C7-O8 -3°; C5-C7-C9-C10 -57°; C7-C9-C10-O11 151°", "delta_e_ev": 0.071}
{"conformer": "4", "shape": "C1-P2-C4-C5 -173°; P2-C4-C5-O6 -85°; C4-C5-C7-O8 14°; C5-C7-C9-C10 63°; C7-C9-C10-O11 20°", "delta_e_ev": 0.084}
{"conformer": "5", "shape": "C1-P2-C4-C5 75°; P2-C4-C5-O6 -10°; C4-C5-C7-O8 26°; C5-C7-C9-C10 63°; C7-C9-C10-O11 7°", "delta_e_ev": 0.157}

CP(C)CC(=O)C(=O)COC(F)(F)F:

{"conformer": "1", "shape": "C1-P2-C4-C5 59°; P2-C4-C5-O6 -85°; C4-C5-C7-O8 8°; C5-C7-C9-O10 178°; C7-C9-O10-C11 -95°", "delta_e_ev": 0.000}
{"conformer": "2", "shape": "C1-P2-C4-C5 -44°; P2-C4-C5-O6 -84°; C4-C5-C7-O8 5°; C5-C7-C9-O10 178°; C7-C9-O10-C11 176°", "delta_e_ev": 0.014}
{"conformer": "3", "shape": "C1-P2-C4-C5 43°; P2-C4-C5-O6 83°; C4-C5-C7-O8 -3°; C5-C7-C9-O10 -178°; C7-C9-O10-C11 -96°", "delta_e_ev": 0.016}
{"conformer": "4", "shape": "C1-P2-C4-C5 81°; P2-C4-C5-O6 -89°; C4-C5-C7-O8 13°; C5-C7-C9-O10 -179°; C7-C9-O10-C11 -177°", "delta_e_ev": 0.056}
{"conformer": "5", "shape": "C1-P2-C4-C5 70°; P2-C4-C5-O6 83°; C4-C5-C7-O8 -9°; C5-C7-C9-O10 -178°; C7-C9-O10-C11 95°", "delta_e_ev": 0.077}

CP(C)CC(=O)C(=O)Cc1cccs1:

{"conformer": "1", "shape": "C1-P2-C4-C5 52°; P2-C4-C5-O6 -88°; C4-C5-C7-O8 14°; C5-C7-C9-C10 77°; C7-C9-C10-C11 -87°", "delta_e_ev": 0.000}
{"conformer": "2", "shape": "C1-P2-C4-C5 -55°; P2-C4-C5-O6 86°; C4-C5-C7-O8 -13°; C5-C7-C9-C10 -81°; C7-C9-C10-C11 -84°", "delta_e_ev": 0.014}
{"conformer": "3", "shape": "C1-P2-C4-C5 -78°; P2-C4-C5-O6 100°; C4-C5-C7-O8 -35°; C5-C7-C9-C10 -67°; C7-C9-C10-C11 92°", "delta_e_ev": 0.070}
{"conformer": "4", "shape": "C1-P2-C4-C5 171°; P2-C4-C5-O6 88°; C4-C5-C7-O8 -23°; C5-C7-C9-C10 -79°; C7-C9-C10-C11 -94°", "delta_e_ev": 0.093}
{"conformer": "5", "shape": "C1-P2-C4-C5 43°; P2-C4-C5-O6 86°; C4-C5-C7-O8 -12°; C5-C7-C9-C10 -169°; C7-C9-C10-C11 -96°", "delta_e_ev": 0.111}

CS(=O)(=O)CC(=O)C(=O)CBr:

{"conformer": "1", "shape": "C1-S2-C5-C6 75°; S2-C5-C6-O7 -80°; C5-C6-C8-O9 7°; C6-C8-C10-Br11 -81°", "delta_e_ev": 0.000}
{"conformer": "2", "shape": "C1-S2-C5-C6 -64°; S2-C5-C6-O7 95°; C5-C6-C8-O9 -23°; C6-C8-C10-Br11 -69°", "delta_e_ev": 0.001}
{"conformer": "3", "shape": "C1-S2-C5-C6 -77°; S2-C5-C6-O7 91°; C5-C6-C8-O9 -35°; C6-C8-C10-Br11 171°", "delta_e_ev": 0.007}
{"conformer": "4", "shape": "C1-S2-C5-C6 -107°; S2-C5-C6-O7 -118°; C5-C6-C8-O9 30°; C6-C8-C10-Br11 -175°", "delta_e_ev": 0.012}

CS(=O)(=O)CC(=O)C(=O)CC(F)(F)F:

{"conformer": "1", "shape": "C1-S2-C5-C6 77°; S2-C5-C6-O7 -90°; C5-C6-C8-O9 32°; C6-C8-C10-C11 -171°; C8-C10-C11-F12 -63°", "delta_e_ev": 0.000}
{"conformer": "2", "shape": "C1-S2-C5-C6 109°; S2-C5-C6-O7 117°; C5-C6-C8-O9 -28°; C6-C8-C10-C11 173°; C8-C10-C11-F12 61°", "delta_e_ev": 0.003}
{"conformer": "3", "shape": "C1-S2-C5-C6 -67°; S2-C5-C6-O7 97°; C5-C6-C8-O9 -27°; C6-C8-C10-C11 -79°; C8-C10-C11-F12 -61°", "delta_e_ev": 0.023}
{"conformer": "4", "shape": "C1-S2-C5-C6 76°; S2-C5-C6-O7 -86°; C5-C6-C8-O9 17°; C6-C8-C10-C11 -100°; C8-C10-C11-F12 176°", "delta_e_ev": 0.030}